Enthalpies of homolysis, calculated (gas phase, 298.15 K, ±3 kJ/mol)

COC(=O)c1cc(F)cnc1CCC12CCCC1NCO2

bond,radicals formed,enthalpy of homolysis (kJ/mol)
C-O,methyl radical ([CH3]) + [O]C(=O)c1cc(F)cnc1CCC12CCCC1NCO2,366.4
C-O,methoxy radical (C[O]) + O=[C]c1cc(F)cnc1CCC12CCCC1NCO2,417.7
C-C,CO[C]=O + Fc1c[c]c(CCC23CCCC2NCO3)nc1,440.9
C-F,COC(=O)c1c[c]cnc1CCC12CCCC1NCO2 + fluorine atom ([F]),523.9
C-C,COC(=O)c1[c]ncc(F)c1 + [CH2]CC12CCCC1NCO2,420.3
C-C,[CH2]c1ncc(F)cc1C(=O)OC + [CH2]C12CCCC1NCO2,336.5
C-C,[CH2]Cc1ncc(F)cc1C(=O)OC + C1C[C]2OCNC2C1,382.2
C-H,[CH2]OC(=O)c1cc(F)cnc1CCC12CCCC1NCO2 + hydrogen atom ([H]),417.6
C-H,COC(=O)c1[c]c(F)cnc1CCC12CCCC1NCO2 + hydrogen atom ([H]),482.1
C-H,COC(=O)c1cc(F)[c]nc1CCC12CCCC1NCO2 + hydrogen atom ([H]),449.9
C-H,COC(=O)c1cc(F)cnc1[CH]CC12CCCC1NCO2 + hydrogen atom ([H]),365.3
C-H,COC(=O)c1cc(F)cnc1C[CH]C12CCCC1NCO2 + hydrogen atom ([H]),422.6
C-H,COC(=O)c1cc(F)cnc1CCC12[CH]CCC1NCO2 + hydrogen atom ([H]),416.9
C-H,COC(=O)c1cc(F)cnc1CCC12C[CH]CC1NCO2 + hydrogen atom ([H]),414.8
C-H,COC(=O)c1cc(F)cnc1CCC12CC[CH]C1NCO2 + hydrogen atom ([H]),416.7
C-H,COC(=O)c1cc(F)cnc1CCC12CCC[C]1NCO2 + hydrogen atom ([H]),407.8
N-H,COC(=O)c1cc(F)cnc1CCC12CCCC1[N]CO2 + hydrogen atom ([H]),391.1
C-H,COC(=O)c1cc(F)cnc1CCC12CCCC1N[CH]O2 + hydrogen atom ([H]),391.9

COC(=O)c1cc(NN)c(C(=O)Nc2cc(O)c(F)cn2)c(F)n1

bond,radicals formed,enthalpy of homolysis (kJ/mol)
C-O,methyl radical ([CH3]) + NNc1cc(C([O])=O)nc(F)c1C(=O)Nc1cc(O)c(F)cn1,367.1
C-O,methoxy radical (C[O]) + NNc1cc([C]=O)nc(F)c1C(=O)Nc1cc(O)c(F)cn1,421.8
C-C,CO[C]=O + NNc1c[c]nc(F)c1C(=O)Nc1cc(O)c(F)cn1,424.4
C-N,COC(=O)c1c[c]c(C(=O)Nc2cc(O)c(F)cn2)c(F)n1 + [NH]N,392.5
N-N,COC(=O)c1cc([NH])c(C(=O)Nc2cc(O)c(F)cn2)c(F)n1 + amino radical ([NH2]),276.9
C-C,COC(=O)c1cc(NN)[c]c(F)n1 + O=[C]Nc1cc(O)c(F)cn1,445.8
C-N,COC(=O)c1cc(NN)c([C]=O)c(F)n1 + [NH]c1cc(O)c(F)cn1,372.5
C-N,COC(=O)c1cc(NN)c(C([NH])=O)c(F)n1 + Oc1c[c]ncc1F,471.3
C-O,COC(=O)c1cc(NN)c(C(=O)Nc2c[c]c(F)cn2)c(F)n1 + hydroxyl radical ([OH]),479.0
C-F,COC(=O)c1cc(NN)c(C(=O)Nc2cc(O)[c]cn2)c(F)n1 + fluorine atom ([F]),524.7
C-F,COC(=O)c1cc(NN)c(C(=O)Nc2cc(O)c(F)cn2)[c]n1 + fluorine atom ([F]),509.9
C-H,[CH2]OC(=O)c1cc(NN)c(C(=O)Nc2cc(O)c(F)cn2)c(F)n1 + hydrogen atom ([H]),414.5
C-H,COC(=O)c1[c]c(NN)c(C(=O)Nc2cc(O)c(F)cn2)c(F)n1 + hydrogen atom ([H]),484.9
N-H,COC(=O)c1cc([N]N)c(C(=O)Nc2cc(O)c(F)cn2)c(F)n1 + hydrogen atom ([H]),349.4
N-H,COC(=O)c1cc(N[NH])c(C(=O)Nc2cc(O)c(F)cn2)c(F)n1 + hydrogen atom ([H]),341.0
N-H,COC(=O)c1cc(NN)c(C(=O)[N]c2cc(O)c(F)cn2)c(F)n1 + hydrogen atom ([H]),441.3
C-H,COC(=O)c1cc(NN)c(C(=O)Nc2[c]c(O)c(F)cn2)c(F)n1 + hydrogen atom ([H]),480.8
O-H,COC(=O)c1cc(NN)c(C(=O)Nc2cc([O])c(F)cn2)c(F)n1 + hydrogen atom ([H]),397.2
C-H,COC(=O)c1cc(NN)c(C(=O)Nc2cc(O)c(F)[c]n2)c(F)n1 + hydrogen atom ([H]),455.5

COC(=O)c1cc(NN)c(N=Cc2nnco2)nn1

bond,radicals formed,enthalpy of homolysis (kJ/mol)
C-O,methyl radical ([CH3]) + NNc1cc(C([O])=O)nnc1N=Cc1nnco1,370.1
C-O,methoxy radical (C[O]) + NNc1cc([C]=O)nnc1N=Cc1nnco1,422.4
C-C,CO[C]=O + NNc1c[c]nnc1N=Cc1nnco1,426.1
C-N,COC(=O)c1c[c]c(N=Cc2nnco2)nn1 + [NH]N,379.4
N-N,COC(=O)c1cc([NH])c(N=Cc2nnco2)nn1 + amino radical ([NH2]),256.9
C-N,COC(=O)c1cc(NN)[c]nn1 + [N]=Cc1nnco1,396.0
C-C,[CH]=Nc1nnc(C(=O)OC)cc1NN + [c]1nnco1,493.1
C-H,[CH2]OC(=O)c1cc(NN)c(N=Cc2nnco2)nn1 + hydrogen atom ([H]),421.7
C-H,COC(=O)c1[c]c(NN)c(N=Cc2nnco2)nn1 + hydrogen atom ([H]),478.6
N-H,COC(=O)c1cc([N]N)c(N=Cc2nnco2)nn1 + hydrogen atom ([H]),323.8
N-H,COC(=O)c1cc(N[NH])c(N=Cc2nnco2)nn1 + hydrogen atom ([H]),345.9
C-H,COC(=O)c1cc(NN)c(N=[C]c2nnco2)nn1 + hydrogen atom ([H]),438.1
C-H,COC(=O)c1cc(NN)c(N=Cc2nn[c]o2)nn1 + hydrogen atom ([H]),506.9

COC(=O)c1cc2cc(CCC#N)cc(N)c2cn1

bond,radicals formed,enthalpy of homolysis (kJ/mol)
C-O,methyl radical ([CH3]) + N#CCCc1cc(N)c2cnc(C([O])=O)cc2c1,364.1
C-O,methoxy radical (C[O]) + N#CCCc1cc(N)c2cnc([C]=O)cc2c1,419.8
C-C,CO[C]=O + N#CCCc1cc(N)c2cn[c]cc2c1,428.0
C-C,COC(=O)c1cc2c[c]cc(N)c2cn1 + [CH2]CC#N,437.9
C-C,[CH2]c1cc(N)c2cnc(C(=O)OC)cc2c1 + [CH2]C#N,297.6
C-C,[CH2]Cc1cc(N)c2cnc(C(=O)OC)cc2c1 + [C]#N,507.5
C-N,COC(=O)c1cc2cc(CCC#N)c[c]c2cn1 + amino radical ([NH2]),442.9
C-H,[CH2]OC(=O)c1cc2cc(CCC#N)cc(N)c2cn1 + hydrogen atom ([H]),414.0
C-H,COC(=O)c1[c]c2cc(CCC#N)cc(N)c2cn1 + hydrogen atom ([H]),480.9
C-H,COC(=O)c1cc2[c]c(CCC#N)cc(N)c2cn1 + hydrogen atom ([H]),479.4
C-H,COC(=O)c1cc2cc([CH]CC#N)cc(N)c2cn1 + hydrogen atom ([H]),374.9
C-H,COC(=O)c1cc2cc(C[CH]C#N)cc(N)c2cn1 + hydrogen atom ([H]),390.9
C-H,COC(=O)c1cc2cc(CCC#N)[c]c(N)c2cn1 + hydrogen atom ([H]),476.0
N-H,COC(=O)c1cc2cc(CCC#N)cc([NH])c2cn1 + hydrogen atom ([H]),376.3
C-H,COC(=O)c1cc2cc(CCC#N)cc(N)c2[c]n1 + hydrogen atom ([H]),433.8